# Computed hydrolysis of the C(=O)-N bond with O by substituent (gas phase, 298.15 K, machine-learned potential, ±3 kJ/mol)

{"substituent": "ethyl", "molecule": "CCc1cccc(C(=O)NC)c1", "product": "CCc1cccc(C(=O)O)c1 + CN", "reaction_enthalpy_kj_per_mol": 23.3}
{"substituent": "phenyl", "molecule": "CNC(=O)c1cccc(-c2ccccc2)c1", "product": "CN + O=C(O)c1cccc(-c2ccccc2)c1", "reaction_enthalpy_kj_per_mol": 23.7}
{"substituent": "methoxy", "molecule": "CNC(=O)c1cccc(OC)c1", "product": "CN + COc1cccc(C(=O)O)c1", "reaction_enthalpy_kj_per_mol": 24.4}
{"substituent": "amino", "molecule": "CNC(=O)c1cccc(N)c1", "product": "CN + Nc1cccc(C(=O)O)c1", "reaction_enthalpy_kj_per_mol": 24.5}
{"substituent": "bromo", "molecule": "CNC(=O)c1cccc(Br)c1", "product": "CN + O=C(O)c1cccc(Br)c1", "reaction_enthalpy_kj_per_mol": 25.0}
{"substituent": "trifluoromethyl", "molecule": "CNC(=O)c1cccc(C(F)(F)F)c1", "product": "CN + O=C(O)c1cccc(C(F)(F)F)c1", "reaction_enthalpy_kj_per_mol": 25.5}
{"substituent": "methoxycarbonyl", "molecule": "CNC(=O)c1cccc(C(=O)OC)c1", "product": "CN + COC(=O)c1cccc(C(=O)O)c1", "reaction_enthalpy_kj_per_mol": 26.1}
{"substituent": "nitro", "molecule": "CNC(=O)c1cccc([N+](=O)[O-])c1", "product": "CN + O=C(O)c1cccc([N+](=O)[O-])c1", "reaction_enthalpy_kj_per_mol": 27.4}